Reaction thermochemistry, computed (isolated molecules, 298.15 K, machine-learned potential, ±0.6 kcal/mol)

reaction: type, reaction enthalpy (kcal/mol), ΔG (kcal/mol)
CSc1coc(S)n1 + hydrogen peroxide (OO) → CS(=O)c1coc(S)n1 + water (O): oxidation of the sulfur atom with hydrogen peroxide, -49.0, -47.3
CSc1coc(SC)n1 + hydrogen peroxide (OO) → CSc1nc(S(C)=O)co1 + water (O): oxidation of the sulfur atom with hydrogen peroxide, -49.1, -47.4